Computed positions (Å) and forces (eV/Å, ±0.009), one bond to hydrogen stretched or pressed. Atoms in the order of the SMILES, hydrogens last

molecule                       bond    relaxed length (Å)  length (Å)  force on H, away from its neighbour (eV/Å)  energy above the relaxed shape (eV)
O=C(O)CC=C=CCc1ccccc1          C5–H18  1.083               0.996       3.828                                       0.152
CC(=O)C[SiH2]CCC(=O)O          C1–H12  1.090               1.199       -2.663                                      0.162
C/C(=C/[SiH3])OC(F)(F)F        C1–H10  1.090               1.415       -4.506                                      0.995
CSC=C=CCc1ccccc1               C1–H13  1.087               1.413       -4.600                                      1.015
CC(C)[C@H]1C[C@@H]1[C@@H]1CO1  C8–H23  1.082               1.298       -4.051                                      0.537
C=CCCCC[SiH3]                  C1–H9   1.082               1.189       -2.804                                      0.168

O=C(O)CC=C=CCc1ccccc1

atom  x (Å)   y (Å)   z (Å)   Fx (eV/Å)  Fy (eV/Å)  Fz (eV/Å)
O1    -2.200  2.270   -0.050  0.001      -0.015     -0.048
C2    -2.051  2.523   1.116   -0.004     -0.004     0.047
O3    -2.103  3.781   1.601   0.006      0.008      0.016
C4    -1.740  1.521   2.196   -0.017     -0.066     -0.061
C5    -0.260  1.570   2.508   -1.251     -2.736     -2.057
C6    0.572   0.688   2.018   0.030      -0.117     -0.072
C7    1.349   -0.202  1.459   -0.007     0.002      -0.004
C8    1.920   -0.035  0.071   0.014      0.020      0.019
C9    1.211   -0.924  -0.920  -0.032     0.010      -0.009
C10   1.812   -2.081  -1.407  0.045      -0.029     0.013
C11   1.141   -2.909  -2.302  -0.021     0.002      -0.013
C12   -0.144  -2.583  -2.719  0.004      -0.019     -0.003
C13   -0.753  -1.428  -2.236  -0.005     0.009      0.000
C14   -0.082  -0.605  -1.341  0.011      -0.005     0.008
H15   -2.253  4.360   0.842   -0.003     0.003      -0.006
H16   -2.013  0.539   1.824   -0.010     0.016      0.006
H17   -2.321  1.757   3.086   -0.002     0.007      0.002
H18   0.071   2.324   3.069   1.259      2.894      2.166
H19   1.560   -1.129  1.980   0.000      0.002      -0.002
H20   1.820   1.008   -0.229  -0.001     -0.006     0.001
H21   2.984   -0.277  0.084   -0.003     0.003      -0.001
H22   2.816   -2.335  -1.088  -0.014     0.008      -0.009
H23   1.621   -3.804  -2.673  -0.001     0.008      0.004
H24   -0.668  -3.223  -3.415  0.004      0.006      0.002
H25   -1.750  -1.165  -2.559  -0.003     -0.003     -0.001
H26   -0.566  0.289   -0.966  0.000      0.004      0.003

CC(=O)C[SiH2]CCC(=O)O

atom  x (Å)   y (Å)   z (Å)   Fx (eV/Å)  Fy (eV/Å)  Fz (eV/Å)
C1    -1.314  -0.392  -2.462  -1.322     -1.869     -0.602
C2    -1.286  -0.241  -0.967  -0.054     -0.124     -0.021
O3    -1.505  0.828   -0.431  -0.004     0.033      -0.027
C4    -0.956  -1.469  -0.156  -0.025     -0.020     0.010
Si5   -0.554  -1.068  1.634   -0.008     0.006      0.008
C6    1.012   -0.068  1.894   0.014      0.011      0.022
C7    1.121   1.300   1.228   -0.015     0.005      0.011
C8    1.441   1.219   -0.235  0.011      -0.080     -0.032
O9    1.595   0.206   -0.875  -0.009     0.048      0.024
O10   1.558   2.439   -0.786  -0.002     0.023      -0.006
H11   -0.296  -0.586  -2.802  -0.055     -0.085     -0.025
H12   -1.986  -1.333  -2.779  1.495      2.089      0.700
H13   -1.690  0.516   -2.925  -0.070     -0.049     -0.035
H14   -0.141  -2.014  -0.635  0.004      0.003      0.000
H15   -1.826  -2.135  -0.188  0.021      0.020      -0.005
H16   -1.704  -0.390  2.265   0.012      -0.003     -0.002
H17   -0.349  -2.358  2.334   -0.001     -0.004     -0.001
H18   1.091   0.066   2.977   -0.003     -0.009     -0.018
H19   1.864   -0.686  1.601   0.000      0.001      -0.006
H20   0.201   1.879   1.319   0.005      0.001      -0.001
H21   1.910   1.901   1.683   0.000      0.004      0.003
H22   1.752   2.299   -1.721  0.004      0.001      0.002

C/C(=C/[SiH3])OC(F)(F)F

atom  x (Å)   y (Å)   z (Å)   Fx (eV/Å)  Fy (eV/Å)  Fz (eV/Å)
C1    1.938   -0.212  -0.395  1.416      3.238      -0.681
C2    0.571   -0.018  0.164   0.183      0.327      -0.193
C3    0.107   -0.432  1.342   0.036      -0.026     0.016
Si4   -1.637  -0.112  1.908   -0.041     -0.019     -0.034
O5    -0.315  0.776   -0.588  -0.029     -0.046     0.012
C6    -0.458  0.523   -1.903  0.047      0.037      -0.024
F7    -1.545  1.144   -2.321  -0.014     0.003      0.012
F8    0.571   0.966   -2.629  -0.031     -0.008     -0.008
F9    -0.584  -0.780  -2.157  0.000      -0.018     0.008
H10   2.533   1.038   -0.689  -1.887     -3.982     0.941
H11   1.917   -0.794  -1.315  0.123      0.284      -0.096
H12   2.547   -0.737  0.334   0.141      0.206      -0.001
H13   0.808   -0.968  1.967   0.024      -0.001     0.029
H14   -1.846  1.320   2.190   0.010      0.010      0.002
H15   -1.869  -0.880  3.145   0.010      -0.004     0.007
H16   -2.601  -0.545  0.879   0.012      0.001      0.012

CSC=C=CCc1ccccc1

atom  x (Å)   y (Å)   z (Å)   Fx (eV/Å)  Fy (eV/Å)  Fz (eV/Å)
C1    -1.057  -2.776  -0.088  0.102      -2.885     -2.428
S2    -2.594  -2.987  0.815   0.003      -0.198     -0.167
C3    -2.517  -1.606  1.897   0.077      0.070      -0.006
C4    -1.562  -0.709  1.924   -0.046     -0.049     -0.004
C5    -0.605  0.183   1.902   0.010      0.019      -0.015
C6    -0.627  1.416   1.028   0.009      -0.012     0.022
C7    0.384   1.303   -0.084  0.022      0.019      0.001
C8    1.730   1.591   0.144   -0.053     -0.012     0.010
C9    2.670   1.437   -0.867  0.041      -0.006     -0.033
C10   2.276   0.995   -2.126  -0.061     0.005      0.034
C11   0.935   0.711   -2.365  0.040      0.003      -0.007
C12   -0.002  0.863   -1.349  0.028      -0.002     0.000
H13   -0.990  -3.842  -1.013  -0.205     3.474      3.008
H14   -1.046  -1.826  -0.619  0.005      -0.180     -0.224
H15   -0.206  -2.821  0.590   0.030      -0.234     -0.169
H16   -3.358  -1.550  2.577   0.004      -0.015     -0.006
H17   0.279   0.032   2.514   0.012      0.001      0.006
H18   -0.404  2.292   1.639   -0.001     0.009      0.003
H19   -1.626  1.543   0.615   -0.002     0.000      -0.008
H20   2.042   1.941   1.120   0.003      0.005      0.005
H21   3.710   1.666   -0.675  -0.009     0.000      0.001
H22   3.005   0.879   -2.914  0.017      -0.003     -0.018
H23   0.619   0.375   -3.343  -0.003     -0.003     -0.001
H24   -1.044  0.645   -1.539  -0.025     -0.003     -0.002

CC(C)[C@H]1C[C@@H]1[C@@H]1CO1

atom  x (Å)   y (Å)   z (Å)   Fx (eV/Å)  Fy (eV/Å)  Fz (eV/Å)
C1    2.420   1.004   0.878   -0.027     0.040      -0.008
C2    1.417   -0.133  0.722   0.024      -0.028     0.008
C3    1.096   -0.768  2.071   -0.013     0.025      -0.018
C4    0.161   0.352   0.047   0.012      0.026      0.020
C5    0.086   0.427   -1.452  -0.015     -0.003     0.030
C6    -0.707  -0.612  -0.708  0.010      0.021      -0.004
C7    -2.187  -0.486  -0.619  0.102      -0.031     -0.147
C8    -3.011  -0.165  -1.784  1.783      0.707      -3.011
O9    -2.716  0.831   -0.797  -0.091     -0.117     -0.239
H10   2.641   1.466   -0.084  0.004      -0.008     0.001
H11   2.015   1.778   1.535   0.009      -0.018     -0.013
H12   3.354   0.651   1.313   0.005      -0.008     0.014
H13   1.863   -0.898  0.076   -0.009     0.004      0.005
H14   0.643   -0.031  2.737   0.007      -0.014     -0.004
H15   1.997   -1.147  2.553   0.012      -0.001     0.010
H16   0.395   -1.595  1.957   -0.004     -0.003     0.005
H17   -0.374  1.136   0.573   0.006      -0.009     -0.006
H18   0.946   0.089   -2.013  0.001      -0.004     -0.004
H19   -0.464  1.250   -1.882  -0.012     0.001      -0.007
H20   -0.348  -1.632  -0.763  -0.008     -0.013     0.000
H21   -2.658  -1.030  0.194   -0.003     -0.020     -0.001
H22   -4.048  -0.477  -1.817  0.059      0.056      -0.185
H23   -2.424  0.016   -2.928  -1.853     -0.603     3.552

C=CCCCC[SiH3]

atom  x (Å)   y (Å)   z (Å)   Fx (eV/Å)  Fy (eV/Å)  Fz (eV/Å)
C1    2.302   3.219   0.404   0.099      2.554      0.515
C2    1.267   2.686   -0.244  -0.042     0.151      0.013
C3    1.118   1.233   -0.559  0.024      -0.047     0.015
C4    -0.107  0.615   0.111   -0.003     0.021      0.011
C5    -0.289  -0.856  -0.236  0.007      0.001      0.023
C6    -1.512  -1.479  0.440   -0.006     -0.001     -0.001
Si7   -1.740  -3.289  0.029   0.000      0.000      -0.016
H8    3.131   2.608   0.735   0.029      0.079      0.026
H9    2.353   4.383   0.640   -0.117     -2.746     -0.557
H10   0.452   3.332   -0.555  0.003      -0.010     -0.006
H11   2.018   0.696   -0.248  -0.003     0.003      0.001
H12   1.028   1.101   -1.642  0.003      0.005      -0.009
H13   -1.002  1.170   -0.186  0.000      -0.005     -0.003
H14   -0.020  0.727   1.194   0.003      -0.003     -0.003
H15   -0.374  -0.961  -1.321  -0.002     -0.002     -0.018
H16   0.611   -1.405  0.055   -0.003     0.002      -0.004
H17   -2.415  -0.936  0.148   0.004      -0.002     0.003
H18   -1.429  -1.373  1.526   -0.001     0.001      -0.006
H19   -1.906  -3.461  -1.430  0.001      0.002      0.006
H20   -0.552  -4.059  0.452   0.003      -0.002     0.004
H21   -2.929  -3.844  0.707   -0.002     0.001      0.004